Reaction enthalpies from bond strengths, calculated (isolated molecules, 298.15 K, bond dissociation enthalpies in kJ/mol, ±2 kJ/mol)

CS(=O)(=O)CCCCCl + CCl -> C + CS(=O)(=O)CC(Cl)CCCl
Broken: H-C in CS(=O)(=O)CCCCCl 410.9, C-Cl in CCl 349.7
Formed: H-C in C 438.0, C-Cl in CS(=O)(=O)CC(Cl)CCCl 340.9
ΔH = 760.6 - 778.9 = -18.3 kJ/mol

CS(=O)(=O)CCCCO + C -> CC(O)CCCS(C)(=O)=O + [H][H]
Broken: C-H in CS(=O)(=O)CCCCO 390.8, C-H in C 438.0
Formed: C-C in CC(O)CCCS(C)(=O)=O 356.2, H-H in [H][H] 435.4
ΔH = 828.8 - 791.6 = 37.2 kJ/mol

CS(=O)(=O)CCCP(=O)(O)O + N -> CS(=O)(=O)CCN + CP(=O)(O)O
Broken: C-C in CS(=O)(=O)CCCP(=O)(O)O 387.7, N-H in N 448.6
Formed: C-N in CS(=O)(=O)CCN 357.5, C-H in CP(=O)(O)O 434.6
ΔH = 836.3 - 792.1 = 44.2 kJ/mol